# Enthalpies of homolysis, calculated (isolated molecules, 298.15 K, some bonds left out, machine-learned potential, ±0.4 kcal/mol)

## CCCNCC(C)C

| bond | radicals formed | enthalpy of homolysis (kcal/mol) |
| --- | --- | --- |
| C-C | [CH2]NCCC + isopropyl radical, C[CH]C | 80.2 |
| C-C | ethyl radical, [CH2]C + [CH2]NCC(C)C | 80.8 |
| C-N | [CH2]CC + CC(C)C[NH] | 81.9 |
| C-N | CCC[NH] + [CH2]C(C)C | 82.4 |
| C-C | C[CH]CNCCC + methyl radical, [CH3] | 88.7 |
| C-C | methyl radical, [CH3] + [CH2]CNCC(C)C | 89.4 |
| C-H | CC[CH]NCC(C)C + hydrogen atom, [H] | 91.8 |
| C-H | CCCN[CH]C(C)C + hydrogen atom, [H] | 91.8 |
| N-H | CCC[N]CC(C)C + hydrogen atom, [H] | 93.0 |
| C-H | CCCNC[C](C)C + hydrogen atom, [H] | 97.1 |
| C-H | C[CH]CNCC(C)C + hydrogen atom, [H] | 98.8 |
| C-H | [CH2]CCNCC(C)C + hydrogen atom, [H] | 100.9 |
| C-H | [CH2]C(C)CNCCC + hydrogen atom, [H] | 101.7 |

## NC1CCN(Cl)C1

| bond | radicals formed | enthalpy of homolysis (kcal/mol) |
| --- | --- | --- |
| Cl-N | NC1CC[N]C1 + chlorine atom, [Cl] | 55.6 |
| C-N | amino radical, [NH2] + ClN1C[CH]CC1 | 84.9 |
| C-H | N[C]1CCN(Cl)C1 + hydrogen atom, [H] | 92.1 |
| C-H | NC1[CH]CN(Cl)C1 + hydrogen atom, [H] | 98.7 |
| N-H | [NH]C1CCN(Cl)C1 + hydrogen atom, [H] | 100.7 |

## NC(=O)CC=CBr

| bond | radicals formed | enthalpy of homolysis (kcal/mol) |
| --- | --- | --- |
| C-C | N[C]=O + [CH2]C=CBr | 71.9 |
| C-Br | [CH]=CCC(N)=O + bromine atom, [Br] | 81.6 |
| C-H | NC(=O)[CH]C=CBr + hydrogen atom, [H] | 82.7 |
| C-C | [CH2]C(N)=O + [CH]=CBr | 97.4 |
| C-N | amino radical, [NH2] + O=[C]CC=CBr | 99.6 |
| C-H | NC(=O)C[C]=CBr + hydrogen atom, [H] | 106.8 |
| C-H | NC(=O)CC=[C]Br + hydrogen atom, [H] | 109.2 |
| N-H | [NH]C(=O)CC=CBr + hydrogen atom, [H] | 114.1 |